Reaction thermochemistry, computed (gas phase, 298.15 K, ±3 kJ/mol)

reaction: type, heat of reaction (kJ/mol), ΔG (kJ/mol)
- CC(=C=O)c1cccs1 + C (methane) ⇌ CC (ethane) + O=C=Cc1cccs1: exchange of groups with methane, 16.0, 12.2
- CC(=C=O)c1cccs1 + ClCl (chlorine) ⇌ O=C=C(CCl)c1cccs1 + Cl (hydrogen chloride): chlorination of a saturated carbon, -113.0, -110.4
- CC(=C=O)c1cccs1 + C (methane) ⇌ CC=C=O + Cc1cccs1 (2-methylthiophene): exchange of groups with methane, 20.0, 9.0
- CC(=C=O)c1cccs1 + O[N+](=O)[O-] (nitric acid) ⇌ CC(=C=O)c1sccc1[N+](=O)[O-] + O (water): nitration of the aromatic ring with nitric acid, -110.3, -104.1
- CC(=O)C(=C=O)CC(C)(C)C + C (methane) ⇌ CC (ethane) + CC(=O)C(=C=O)CC(C)C: exchange of groups with methane, 21.5, 14.4
- CC(=O)C(=C=O)CC(C)(C)C + C#N (hydrogen cyanide) ⇌ CC(C)(C)CC(=C=O)C(C)(O)C#N: addition of hydrogen cyanide to the carbonyl group, 1.0, 51.4
- CC(=O)C(=C=O)CC(C)(C)C + CO (methanol) ⇌ COC(C)(O)C(=C=O)CC(C)(C)C: addition of methanol to the carbonyl group, -3.3, 54.9
- CC(=O)C(=C=O)CC(C)(C)C + C (methane) ⇌ CC(C)(C)CC=C=O + CC(C)=O (acetone): exchange of groups with methane, 43.5, 32.4